Enthalpies of isomers (calculated, gas phase, 298.15 K)

**C15H29NS (±0.7 kcal/mol)**

isomer: enthalpy above the lowest of these (kcal/mol)
C[C@H]1CS[C@H](C(C)(C)C)[C@@H]2CC[C@H](C)[C@]2(N)C1: 0.0
C[C@H]1SC[C@H]2CCC[C@H](CN)[C@@H]2[C@H]1C(C)(C)C: 3.8
CC(C)[C@]12CCCCC[C@H]1CCC[C@@H](CN)S2: 8.4
C[C@H](CC1CCCCC1)C(C)(C)[C@@H]1CNSC1: 9.8

**C11H19N3OS3 (±0.3 kcal/mol)**

CS[C@H]1C[C@@H](CSc2ncsc2NO)C[C@@H]1CN: 0.0
CS[C@H]1C[C@H](CSc2ncsc2NO)C[C@@H]1CN: 0.4
CS[C@H]1C[C@H](CSc2ncsc2NO)C[C@H]1CN: 0.8
CS[C@H]1C[C@@H](CSc2ncsc2NO)C[C@H]1CN: 1.7